Calculated geometry and vibrations (isolated molecules, Å, at the energy minimum)

CS[C@@]1(C)CC[C@H](O)OCN1[C@H](Oc1n[nH]nc1F)[N+](=O)[O-], C10H16FN5O5S:

Vibrational wavenumbers, cm⁻¹: 19, 29, 39, 50, 67, 69, 88, 111, 124, 166, 170, 184, 198, 206, 215, 248, 258, 287, 295, 303, 322, 331, 348, 360, 363, 400, 424, 440, 467, 481, 495, 500, 561, 599, 631, 650, 694, 700, 714, 722, 743, 775, 810, 829, 877, 901, 924, 935, 971, 978, 980, 1008, 1021, 1058, 1071, 1076, 1110, 1124, 1128, 1171, 1202, 1205, 1221, 1233, 1238, 1283, 1296, 1300, 1314, 1323, 1353, 1361, 1376, 1390, 1392, 1398, 1406, 1420, 1446, 1448, 1473, 1480, 1481, 1486, 1490, 1495, 1497, 1511, 1524, 1598, 1634, 1641, 2934, 3030, 3045, 3053, 3056, 3064, 3108, 3118, 3132, 3136, 3144, 3146, 3147, 3175, 3698, 3831
Zero-point energy: 183.8 kcal/mol
Entropy at 298.15 K (vibrations below 60 cm^-1 counted as 60): 638.5 J/(mol K)
Rotational constants (GHz): 0.431, 0.178, 0.159

38
C10H16FN5O5S
H 2.1827 -0.2049 -2.7042
C 2.2791 0.7646 1.6461
O -2.1658 0.4579 -2.1131
O -0.9992 1.5402 0.9533
C 0.0577 -3.3556 0.0507
N -2.1662 0.5910 -0.9041
H 0.2537 -1.4333 1.5678
H 2.1722 -1.8000 0.5572
H 2.8622 -1.6766 -1.0340
C -0.7820 0.9212 -0.2887
C 1.1031 -2.9120 -0.9489
H -1.3019 -4.6969 0.1055
H 2.8431 1.5784 2.0958
N -1.8317 3.4143 -0.2261
N -0.0462 -0.2506 -0.1374
H 0.4973 -0.7722 -2.7217
F -1.7866 3.3201 3.2549
C -1.9051 3.5817 1.9730
H 2.7239 -0.1782 1.9572
N -2.3288 4.5652 0.2142
H 1.2450 0.8304 1.9777
H 0.8576 0.9326 -2.4916
C -0.5206 -1.2109 0.8287
O -0.9760 -2.4088 0.2472
H -1.3726 -0.7708 1.3381
H -0.3300 1.6043 -0.9983
O -3.1153 0.4500 -0.1570
N -2.3976 4.7166 1.5274
O -0.5310 -4.5133 -0.4376
H 0.5320 -3.5340 1.0292
S 2.3875 1.0078 -0.1333
H -2.6637 5.2686 -0.4162
C 1.9146 -1.6952 -0.4986
C -1.5490 2.7675 0.8920
C 1.1953 -0.0761 -2.2629
H 1.7820 -3.7547 -1.0833
H 0.6060 -2.7424 -1.9032
C 1.2745 -0.3260 -0.7561

CS[C@@]1(C)CCC[C@@H]2c3cnnc(F)c3CN[C@@H]21, C13H18FN3S:

Vibrational wavenumbers, cm⁻¹: 48, 58, 76, 121, 140, 164, 183, 188, 227, 241, 247, 266, 280, 295, 316, 339, 346, 380, 415, 436, 470, 511, 525, 547, 574, 609, 628, 655, 692, 734, 745, 768, 804, 827, 850, 890, 898, 901, 941, 945, 972, 978, 979, 998, 1035, 1051, 1062, 1080, 1106, 1120, 1137, 1151, 1164, 1183, 1219, 1226, 1239, 1244, 1272, 1277, 1300, 1325, 1340, 1354, 1358, 1370, 1375, 1386, 1390, 1396, 1408, 1412, 1462, 1475, 1479, 1483, 1487, 1491, 1493, 1499, 1508, 1510, 1621, 1624, 3012, 3013, 3020, 3032, 3042, 3043, 3048, 3053, 3076, 3079, 3091, 3100, 3120, 3130, 3136, 3147, 3175, 3517
Zero-point energy: 188.9 kcal/mol
Entropy at 298.15 K (vibrations below 60 cm^-1 counted as 60): 529.4 J/(mol K)
Rotational constants (GHz): 0.742, 0.241, 0.226

36
C13H18FN3S
C 1.3454 0.2589 1.5491
N -2.0242 3.9415 1.7581
H -1.0814 -1.0218 1.3630
C 0.5430 0.8248 0.3696
H 0.4258 -3.3688 -1.7615
H 0.4509 -1.6106 -3.8656
H 0.0362 0.0327 -3.3153
H -2.9452 0.4574 -0.3052
H 1.2496 1.2615 -0.3399
C -1.7476 1.6743 0.9666
C -2.3750 0.3489 0.6213
C -0.3945 1.9016 0.8402
C 0.6203 -1.4672 -0.7711
C -0.2579 -0.2738 -0.3500
H 2.0872 -2.7864 0.0820
H 1.1157 3.4287 1.1104
H 1.9240 1.0615 2.0089
C -0.2224 -2.6013 -1.3391
H -0.8360 -3.0391 -0.5545
H 3.0144 -0.5005 0.4246
S 1.8535 -0.9139 -2.0151
N -1.4013 -0.7194 0.4509
H 1.5168 -0.2472 -4.2332
H -0.6908 0.1592 -1.2582
C 2.2520 -0.8820 1.1066
C -2.4841 2.7680 1.4291
C 1.4403 -1.9758 0.4210
H 0.7412 -2.4130 1.1419
H -0.8983 -2.2456 -2.1159
H 0.6543 -0.0974 2.3205
C 0.8469 -0.6718 -3.4890
N -0.7051 4.1613 1.6345
H 2.7753 -1.2984 1.9679
C 0.0647 3.1810 1.1939
H -3.0905 0.0641 1.3914
F -3.8029 2.6086 1.5621